## Deprotonation enthalpies, computed (gas phase, 298.15 K, ±0.5 kcal/mol)

### COC(=O)c1ccc(C(N)=O)[nH]1

ion formed: atom; deprotonation enthalpy (kcal/mol)
COC(=O)c1ccc(C(N)=O)[n-]1: N; 336.5
COC(=O)c1ccc(C([NH-])=O)[nH]1: N; 348.4

### c1coc(C2CN2)c1

c1coc(C2C[N-]2)c1: N; 380.1

### OCC1CCCC(Cl)C1

[O-]CC1CCCC(Cl)C1: O; 367.0

### CN(C[N+](=O)[O-])C(=O)CP(C)C

CN([CH-][N+](=O)[O-])C(=O)CP(C)C: C; 343.5
CN(C[N+](=O)[O-])C(=O)[CH-]P(C)C: C; 350.2

### Cc1ccc2ccc(CO)nc2c1

Cc1ccc2ccc(C[O-])nc2c1: O; 369.1

### CP(C)C1C(=O)NC1c1ccncc1

CP(C)C1C(=O)[N-]C1c1ccncc1: N; 343.8
CP(C)[C-]1C(=O)NC1c1ccncc1: C; 354.2

### CC(C[SiH3])OC(=O)CC=O

CC(C[SiH3])OC(=O)[CH-]C=O: C; 336.2